Deprotonation enthalpies (computed, isolated molecules, 298.15 K, from a machine-learned potential, ±0.5 kcal/mol)

CC(=O)C(=O)CN

{"ion_formed": "CC(=O)C(=O)[CH-]N", "atom": "C", "deprotonation_enthalpy_kcal_per_mol": 349.5}
{"ion_formed": "[CH2-]C(=O)C(=O)CN", "atom": "C", "deprotonation_enthalpy_kcal_per_mol": 352.8}
{"ion_formed": "CC(=O)C(=O)C[NH-]", "atom": "N", "deprotonation_enthalpy_kcal_per_mol": 372.0}

CC(=O)C=C(O)C(=O)O

{"ion_formed": "CC(=O)C=C(O)C(=O)[O-]", "atom": "O", "deprotonation_enthalpy_kcal_per_mol": 325.2}
{"ion_formed": "CC(=O)C=C([O-])C(=O)O", "atom": "O", "deprotonation_enthalpy_kcal_per_mol": 326.8}